## Computed tautomeric equilibria (gas phase, 298.15 K, ±1.5 to 3 kJ/mol)

tautomer A: tautomer B; ΔH (A to B) (kJ/mol); ΔG (A to B) (kJ/mol)
C=Cc1c(Cl)sc(C(C)=O)c1C(N)=O: C=Cc1c(Cl)sc(C(C)=O)c1C(=N)O; 48; 47
C=Cc1c(Cl)sc(C(C)=O)c1C(N)=O: C=Cc1c(Cl)sc(C(=C)O)c1C(=N)O; 90; 93
C=Cc1c(Cl)sc(C(C)=O)c1C(N)=O: C=Cc1c(Cl)sc(C(=C)O)c1C(N)=O; 34; 36
C=Cc1c[nH]c(OCF)c1C(C)=O: C=CC1=CN=C(OCF)C1C(C)=O; 27; 27
C=Cc1c[nH]c(OCF)c1C(C)=O: C=CC1=CN=C(OCF)C1=C(C)O; 40; 40
C=Cc1c[nH]c(OCF)c1C(C)=O: C=Cc1c[nH]c(OCF)c1C(=C)O; 55; 56
C=Cc1c[nH]c(OCF)c1C(C)=O: C=CC1=CN=C(OCF)C1C(=C)O; 85; 86
C=Cc1cc(C)c[nH]1: CC=C1C=C(C)C=N1; 31; 32
C=Cc1cc(CNC2CCC(C(N)=O)NC2)co1: C=Cc1cc(CNC2CCC(C(=N)O)NC2)co1; 54; 54
C=Cc1cc(CNC2CCC(C(N)=O)NC2)co1: C=Cc1cc(CNC2CCC(=C(N)O)NC2)co1; 111; 108
C=Cc1cc(NN)cc(CCCO)n1: C=CC1=CC(NN)=CC(=CCCO)N1; 96; 92
C=Cc1cc(NN)cc(CCCO)n1: CCc1cc(N=N)cc(CCCO)n1; -7; -9
C=Cc1cc(NN)cc(CCCO)n1: CCc1cc(=NN)cc(C=CCO)[nH]1; 42; 35
C=Cc1cc(O)c(C(=O)c2cncs2)c([N+](=O)[O-])n1: C=Cc1cc(=O)c(C(=O)c2cncs2)c([N+](=O)[O-])[nH]1; 37; 34
C=Cc1cc(O)c(C(=O)c2cncs2)c([N+](=O)[O-])n1: C=CC1=CC(=O)C(C(=O)c2cncs2)C([N+](=O)[O-])=N1; 86; 84